## Computed geometry (gas phase, Å, at the energy minimum)

### O=C(Cc1ccccc1)c1cccc(C2CC2)c1, C17H16O

34
O=C(Cc1ccccc1)c1cccc(C2CC2)c1 C17H16O
O 0.9444 -1.2200 2.0964
C 0.1319 -1.2881 1.1946
C -0.1516 -2.6208 0.5269
C 0.4883 -2.7045 -0.8402
C -0.2271 -3.1809 -1.9367
C 0.3689 -3.2686 -3.1904
C 1.6912 -2.8762 -3.3614
C 2.4128 -2.3991 -2.2720
C 1.8159 -2.3146 -1.0198
C -0.5742 -0.0654 0.7071
C -1.5025 -0.1034 -0.3344
C -2.1267 1.0702 -0.7375
C -1.8283 2.2727 -0.1085
C -0.8995 2.3301 0.9339
C -0.5949 3.6301 1.5782
C 0.8100 3.9417 2.0331
C -0.2615 3.6980 3.0480
C -0.2802 1.1473 1.3295
H -1.2264 -2.7824 0.4421
H 0.2589 -3.3858 1.1845
H -1.2578 -3.4879 -1.8089
H -0.1997 -3.6415 -4.0307
H 2.1553 -2.9400 -4.3352
H 3.4411 -2.0905 -2.3970
H 2.3815 -1.9430 -0.1749
H -1.7290 -1.0306 -0.8395
H -2.8442 1.0497 -1.5456
H -2.3187 3.1827 -0.4298
H -1.1588 4.4638 1.1835
H 1.1674 4.9508 1.8982
H 1.5490 3.1683 1.8838
H -0.2446 2.7621 3.5864
H -0.6378 4.5417 3.6056
H 0.4470 1.1340 2.1305

Rotational constants (GHz): 0.855, 0.218, 0.207

### O=C(Cc1ccccc1)c1cccc(Cl)c1, C14H11ClO

27
O=C(Cc1ccccc1)c1cccc(Cl)c1 C14H11ClO
O -2.2855 0.5452 -1.7346
C -1.2316 0.0381 -1.4070
C -1.2034 -1.3481 -0.7944
C -1.0020 -1.2787 0.7027
C -1.8032 -0.4391 1.4774
C -1.6331 -0.3777 2.8550
C -0.6606 -1.1548 3.4759
C 0.1415 -1.9931 2.7111
C -0.0289 -2.0517 1.3318
C 0.0524 0.7890 -1.5688
C 0.0060 2.0666 -2.1291
C 1.1737 2.7939 -2.3012
C 2.4002 2.2596 -1.9170
C 2.4354 0.9897 -1.3590
Cl 3.9535 0.3145 -0.8731
C 1.2766 0.2474 -1.1794
H -2.1636 -1.8066 -1.0263
H -0.4169 -1.9518 -1.2469
H -2.5623 0.1654 0.9977
H -2.2608 0.2758 3.4442
H -0.5293 -1.1077 4.5474
H 0.8994 -2.6011 3.1846
H 0.5969 -2.7087 0.7406
H -0.9535 2.4670 -2.4208
H 1.1379 3.7822 -2.7365
H 3.3171 2.8149 -2.0462
H 1.3440 -0.7303 -0.7281

Rotational constants (GHz): 0.651, 0.336, 0.254

### O=C(Cc1ccccc1)c1cccc(F)c1, C14H11FO

27
O=C(Cc1ccccc1)c1cccc(F)c1 C14H11FO
O 0.5642 -2.6722 -0.9602
C 0.1196 -1.5430 -1.0091
C 0.9018 -0.4394 -1.6931
C 1.5730 0.4665 -0.6856
C 1.4817 1.8521 -0.7974
C 2.1095 2.6815 0.1259
C 2.8342 2.1308 1.1760
C 2.9309 0.7482 1.2942
C 2.3054 -0.0788 0.3693
C -1.1906 -1.2152 -0.3663
C -1.7104 0.0785 -0.3420
C -2.9324 0.3268 0.2742
C -3.6453 -0.7084 0.8644
C -3.1080 -1.9854 0.8261
F -3.7961 -2.9861 1.3962
C -1.8981 -2.2624 0.2276
H 1.6480 -0.9322 -2.3147
H 0.2488 0.1465 -2.3397
H 0.9192 2.2858 -1.6148
H 2.0314 3.7549 0.0244
H 3.3200 2.7730 1.8966
H 3.4943 0.3124 2.1072
H 2.3849 -1.1542 0.4638
H -1.1621 0.8973 -0.7822
H -3.3308 1.3306 0.2976
H -4.5963 -0.5433 1.3483
H -1.4968 -3.2646 0.2136

Rotational constants (GHz): 1.019, 0.298, 0.271

### O=C(O)CC(=O)c1cccc(S)c1, C9H8O3S

21
O=C(O)CC(=O)c1cccc(S)c1 C9H8O3S
O 3.0557 -1.0355 3.3270
C 1.9148 -1.0446 2.9557
O 0.9237 -1.5082 3.7104
C 1.5705 -0.5124 1.5659
C 0.1282 -0.4877 1.1147
O -0.7738 -0.9152 1.8204
C -0.1778 0.0732 -0.2284
C 0.8160 0.5728 -1.0697
C 0.4649 1.0861 -2.3132
C -0.8616 1.1031 -2.7175
C -1.8610 0.6026 -1.8769
S -3.5217 0.6591 -2.4585
C -1.5139 0.0885 -0.6343
H 0.0871 -1.4108 3.2111
H 2.1504 -1.1022 0.8539
H 1.9804 0.4965 1.5089
H 1.8530 0.5665 -0.7700
H 1.2282 1.4750 -2.9712
H -1.1264 1.5046 -3.6862
H -4.0749 0.0947 -1.3811
H -2.2616 -0.3059 0.0390

Rotational constants (GHz): 1.882, 0.302, 0.261

### O=C(O)c1cccc(C(=O)CC(F)(F)F)c1, C10H7F3O3

23
O=C(O)c1cccc(C(=O)CC(F)(F)F)c1 C10H7F3O3
O 2.2594 1.6492 2.1064
C 2.7600 0.9416 1.2697
O 4.0924 0.7892 1.1488
C 1.9957 0.1516 0.2723
C 2.6235 -0.6500 -0.6767
C 1.8560 -1.3700 -1.5882
C 0.4731 -1.2888 -1.5501
C -0.1613 -0.4851 -0.5978
C -1.6544 -0.4358 -0.6031
O -2.2987 -1.0730 -1.4044
C -2.3200 0.4464 0.4386
C -3.8255 0.4438 0.3710
F -4.3164 1.2493 1.3274
F -4.3399 -0.7672 0.5777
F -4.2821 0.8977 -0.7947
C 0.6052 0.2341 0.3125
H 4.4874 1.3401 1.8359
H 3.7012 -0.7069 -0.6988
H 2.3408 -1.9926 -2.3257
H -0.1407 -1.8391 -2.2487
H -1.9834 1.4765 0.3228
H -2.0324 0.1217 1.4386
H 0.1603 0.8673 1.0666

Rotational constants (GHz): 1.027, 0.247, 0.207

### O=C(O)c1cccc(C(=O)CS)c1, C9H8O3S

21
O=C(O)c1cccc(C(=O)CS)c1 C9H8O3S
O -2.2269 2.3469 0.5177
C -1.5930 2.2700 -0.5043
O -1.6953 3.1833 -1.4903
C -0.6318 1.1847 -0.8185
C 0.0461 1.1236 -2.0337
C 0.9368 0.0817 -2.2726
C 1.1500 -0.8875 -1.3042
C 0.4719 -0.8300 -0.0833
C 0.7344 -1.9085 0.9168
O 1.5378 -2.7893 0.6864
C 0.0091 -1.8903 2.2427
S 0.7892 -0.6960 3.3670
C -0.4198 0.2104 0.1542
H -2.3391 3.8332 -1.1822
H -0.1242 1.8845 -2.7802
H 1.4628 0.0288 -3.2148
H 1.8396 -1.7026 -1.4707
H 0.0452 -2.8878 2.6690
H -1.0268 -1.5731 2.1456
H 1.9896 -1.2871 3.3682
H -0.9556 0.3051 1.0872

Rotational constants (GHz): 1.066, 0.454, 0.336